# Calculated tautomeric equilibria (gas phase, 298.15 K, ±0.5 kcal/mol)

| tautomer A | tautomer B | ΔH (A to B) (kcal/mol) | ΔG (A to B) (kcal/mol) |
| --- | --- | --- | --- |
| CN1CC(C(N)=O)CC1=O | CN1CC(=C(N)O)C=C1O | 47.4 | 47.8 |
| CN1CC(C(N)=O)CC1=O | CN1CC(=C(N)O)CC1=O | 22.1 | 22.2 |
| CN1CC(C(N)=O)CC1=O | CN1CC(C(N)=O)C=C1O | 26.0 | 27.1 |
| CN1CC(C(N)=O)CC1=O | CN1CC(C(=N)O)CC1=O | 11.9 | 12.5 |